Reaction thermochemistry (calculated, isolated molecules, 298.15 K, ±0.4 to 1.1 kcal/mol):

reaction	ΔH (kcal/mol)	Gibbs energy of reaction (kcal/mol)
CC(=O)CN(C)C(=O)CNC(C)=O + CN = CN=C(C)CN(C)C(=O)CNC(C)=O + O	-0.5	0.1
CC(=O)CN(C)C(=O)CNC(C)=O + O = CC(=O)CN(C)C(=O)CN + CC(=O)O	7.2	5.4
CC(=O)NCNC(=O)NCN(C)C + ClCl = CN(C)CNC(=O)NCNC(=O)CCl + Cl	-26.4	-25.0
CC(=O)NCNC(=O)NCN(C)C + O = CC(=O)NCNC(=O)O + CN(C)CN	5.1	2.9
NCC(=O)C1(N)CCCCC1 + CN = CN=C(CN)C1(N)CCCCC1 + O	2.0	3.8
NCC(=O)C1(N)CCCCC1 + CO = COC(O)(CN)C1(N)CCCCC1	-7.8	7.0
O=C[N+](=O)[O-] + O = O=CO + O=[NH+][O-]	-11.6	-11.8
O=C[N+](=O)[O-] + 3 [H][H] = NC=O + 2 O	-128.9	-125.5
C#CCC=CCC + O = C#CCCC(O)CC	-11.4	0.0
C#CCC=CCC + C=CC=C = C#CCC1CC=CCC1CC	-39.5	-24.0
C#Cc1ccc2c(Cc3ccccc3)c[nH]c2c1 + O[N+](=O)[O-] = C#Cc1ccc2c(Cc3ccccc3)c([N+](=O)[O-])[nH]c2c1 + O	-29.8	-27.9
C#Cc1ccc2c(Cc3ccccc3)c[nH]c2c1 + [H][H] = C=Cc1ccc2c(Cc3ccccc3)c[nH]c2c1	-40.5	-31.6
COC(=O)CSCC(C)C + ClCl = COC(=O)C(Cl)SCC(C)C + Cl	-24.2	-23.7
COC(=O)CSCC(C)C + C = CC + CCCSCC(=O)OC	4.7	3.6
CCCCC(CBr)C(F)(F)F + C = CCC + CCC(CBr)C(F)(F)F	2.9	1.3
CCCCC(CBr)C(F)(F)F + ClCl = CCC(Cl)CC(CBr)C(F)(F)F + Cl	-31.6	-30.5
O=[N+]([O-])c1cccc2cc(C3CC3)[nH]c12 + ClCl = O=[N+]([O-])c1ccc(Cl)c2cc(C3CC3)[nH]c12 + Cl	-29.7	-29.2
O=[N+]([O-])c1cccc2cc(C3CC3)[nH]c12 + ClCl = O=[N+]([O-])c1cc(Cl)cc2cc(C3CC3)[nH]c12 + Cl	-28.0	-27.4
c1cc2c(cn1)ncc1nccnc12 + O[N+](=O)[O-] = O=[N+]([O-])c1cncc2ncc3nccnc3c12 + O	-21.1	-19.8
c1cc2c(cn1)ncc1nccnc12 + O[N+](=O)[O-] = O=[N+]([O-])c1cc2c(cn1)ncc1nccnc12 + O	-27.9	-26.6
C[Si](C)(C)C=CC1CC1C1CC1 + [H][H] = C[Si](C)(C)C=CCCCC1CC1	-33.6	-25.8
C[Si](C)(C)C=CC1CC1C1CC1 + [H][H] = C[Si](C)(C)CCC1CC1C1CC1	-27.0	-18.4